**Calculated vibrations (isolated molecules, harmonic)**

FC(F)(F)N1[C@H](S)C[C@H]2CCCCS[C@H]21, C9H14F3NS2:

Harmonic vibrations (cm^-1): 47, 64, 79, 109, 119, 165, 198, 219, 229, 248, 265, 292, 317, 346, 353, 416, 434, 480, 500, 522, 577, 612, 651, 685, 690, 735, 739, 797, 824, 869, 879, 884, 914, 947, 994, 1005, 1037, 1045, 1078, 1098, 1121, 1126, 1149, 1171, 1176, 1207, 1216, 1252, 1267, 1276, 1283, 1301, 1306, 1332, 1336, 1353, 1363, 1376, 1385, 1390, 1398, 1413, 1463, 1482, 1491, 1497, 1499, 2726, 3019, 3023, 3028, 3033, 3035, 3054, 3068, 3072, 3077, 3080, 3100, 3101, 3121
Zero-point energy: 6.238 eV
Entropy at 298.15 K (vibrations below 60 cm^-1 counted as 60): 501.4 J/(mol K)
Rotational constants (GHz): 0.722, 0.394, 0.288

FC(F)(F)N1[C@H](S)C[C@@H]2CCCCS[C@H]21, C9H14F3NS2:

Harmonic vibrations (cm^-1): 52, 60, 72, 103, 136, 160, 165, 233, 252, 269, 291, 300, 320, 342, 388, 397, 436, 467, 486, 505, 601, 628, 650, 666, 703, 739, 773, 800, 826, 866, 887, 901, 922, 957, 987, 1002, 1040, 1055, 1068, 1098, 1118, 1127, 1158, 1169, 1194, 1212, 1228, 1239, 1258, 1276, 1286, 1292, 1310, 1329, 1334, 1347, 1357, 1362, 1369, 1383, 1393, 1410, 1467, 1489, 1495, 1500, 1510, 2709, 3024, 3027, 3032, 3034, 3038, 3063, 3071, 3077, 3080, 3089, 3098, 3123, 3151
Zero-point energy: 6.251 eV
Entropy at 298.15 K (vibrations below 60 cm^-1 counted as 60): 500.1 J/(mol K)
Rotational constants (GHz): 0.690, 0.431, 0.315

FC(F)(F)N1[C@H]2SCCCC[C@H]2C[C@H]1S, C9H14F3NS2:

Harmonic vibrations (cm^-1): 38, 56, 74, 110, 133, 160, 195, 209, 224, 238, 271, 287, 321, 347, 359, 437, 456, 482, 489, 523, 545, 595, 636, 680, 698, 752, 766, 796, 832, 865, 883, 916, 925, 956, 993, 1007, 1024, 1049, 1080, 1088, 1124, 1125, 1132, 1156, 1192, 1210, 1218, 1252, 1272, 1288, 1288, 1297, 1321, 1330, 1335, 1354, 1364, 1371, 1383, 1386, 1397, 1412, 1463, 1482, 1488, 1496, 1499, 2697, 3008, 3017, 3023, 3030, 3034, 3042, 3053, 3068, 3071, 3076, 3080, 3099, 3128
Zero-point energy: 6.234 eV
Entropy at 298.15 K (vibrations below 60 cm^-1 counted as 60): 502.2 J/(mol K)
Rotational constants (GHz): 0.730, 0.357, 0.305

C=CC(=O)/C=C/[C@H](O)C#N, C7H7NO2:

Harmonic vibrations (cm^-1): 22, 86, 88, 117, 127, 168, 231, 280, 340, 367, 418, 477, 547, 563, 589, 657, 771, 839, 886, 914, 976, 1005, 1007, 1027, 1082, 1095, 1220, 1260, 1300, 1307, 1345, 1379, 1422, 1459, 1664, 1684, 1732, 2291, 3081, 3163, 3183, 3189, 3202, 3254, 3814
Zero-point energy: 3.449 eV
Entropy at 298.15 K (vibrations below 60 cm^-1 counted as 60): 426.9 J/(mol K)
Rotational constants (GHz): 2.192, 0.741, 0.571

Cc1[nH]c(Oc2cc(S(N)(=O)=O)c(S)nn2)nc1N, C8H10N6O3S2:

Harmonic vibrations (cm^-1): 24, 30, 62, 79, 84, 103, 125, 126, 137, 183, 191, 215, 242, 247, 252, 273, 296, 320, 337, 347, 374, 410, 428, 447, 462, 499, 519, 542, 603, 607, 644, 644, 673, 682, 706, 712, 755, 760, 810, 816, 901, 937, 941, 961, 995, 1056, 1068, 1075, 1084, 1116, 1150, 1191, 1204, 1212, 1251, 1285, 1338, 1358, 1416, 1426, 1439, 1456, 1492, 1507, 1534, 1556, 1578, 1582, 1631, 1652, 1687, 2701, 3029, 3087, 3127, 3226, 3540, 3552, 3609, 3634, 3678
Zero-point energy: 5.519 eV
Entropy at 298.15 K (vibrations below 60 cm^-1 counted as 60): 588.5 J/(mol K)
Rotational constants (GHz): 0.817, 0.137, 0.120

COC[Si](C)(C)c1cc(C(F)F)c2ccccc2c1, C15H18F2OSi:

Harmonic vibrations (cm^-1): 14, 40, 60, 76, 81, 87, 94, 107, 149, 157, 158, 170, 186, 187, 194, 196, 241, 282, 299, 321, 336, 342, 393, 449, 455, 505, 512, 559, 599, 607, 655, 664, 696, 709, 719, 737, 747, 764, 776, 799, 821, 847, 864, 874, 884, 913, 931, 945, 968, 978, 1001, 1043, 1076, 1076, 1120, 1142, 1155, 1177, 1183, 1192, 1211, 1238, 1242, 1270, 1288, 1292, 1306, 1330, 1362, 1377, 1384, 1410, 1441, 1457, 1460, 1461, 1468, 1470, 1472, 1488, 1492, 1497, 1516, 1547, 1615, 1644, 1670, 2952, 2992, 2995, 3029, 3030, 3053, 3104, 3111, 3114, 3114, 3121, 3132, 3155, 3164, 3174, 3189, 3204, 3227
Zero-point energy: 8.033 eV
Entropy at 298.15 K (vibrations below 60 cm^-1 counted as 60): 615.1 J/(mol K)
Rotational constants (GHz): 0.474, 0.225, 0.171